Computed reaction thermochemistry (gas phase, 298.15 K, ±2 to 5 kJ/mol):

| reaction | type | heat of reaction (kJ/mol) | Gibbs energy of reaction (kJ/mol) |
| --- | --- | --- | --- |
| CNC1NCC(C#N)S1 + OO ⇌ CNC1NCC(C#N)S1=O + O | oxidation of the sulfur atom with hydrogen peroxide | -210.1 | -204.3 |
| CNC1NCC(C#N)S1 + ClCl ⇌ N#CC1CNC(NCCl)S1 + Cl | chlorination of a saturated carbon | -131.1 | -128.2 |
| CNC1NCC(N)C1Cl + ClCl ⇌ NC1CNC(NCCl)C1Cl + Cl | chlorination of a saturated carbon | -133.3 | -131.1 |
| CNC1NCC(N)C1Cl ⇌ CNC1C=C(N)CN1 + Cl | loss of hydrogen chloride | 42.8 | -4.4 |
| CNC1NCCC1NOCOc1snc2c1C(S(C)(=O)=O)CC2 + ClCl ⇌ CNC1NC(Cl)CC1NOCOc1snc2c1C(S(C)(=O)=O)CC2 + Cl | chlorination of a saturated carbon | -144.7 | -139.7 |
| CNC1NCCC1NOCOc1snc2c1C(S(C)(=O)=O)CC2 + ClCl ⇌ CNC1(Cl)NCCC1NOCOc1snc2c1C(S(C)(=O)=O)CC2 + Cl | chlorination of a saturated carbon | -154.3 | -151.2 |